Calculated positions (bohr), relaxed positions (bohr), forces (hartree/bohr, ±0.00018) and work on the way back, half of force times distance (hartree), a distorted molecule. Atoms in the order of the SMILES, hydrogens last

OCCC[C@@H](O)[C@H](O)Cc1ccccc1

{"atoms": ["O", "C", "C", "C", "C", "O", "C", "O", "C", "C", "C", "C", "C", "C", "C", "H", "H", "H", "H", "H", "H", "H", "H", "H", "H", "H", "H", "H", "H", "H", "H", "H", "H"],
 "positions": [[0.338, 3.466, -5.758], [-0.072, 0.924, -6.787], [0.47, -0.915, -4.786], [-1.705, -1.23, -2.891], [-1.98, 1.028, -0.981], [-3.039, 3.27, -1.973], [-3.506, 0.318, 1.337], [-3.761, 2.679, 2.885], [-2.475, -1.522, 2.981], [0.408, -1.159, 3.761], [2.082, -3.037, 2.763], [4.602, -2.775, 3.434], [5.434, -0.732, 4.788], [3.716, 1.104, 5.911], [1.102, 0.575, 5.329], [0.464, 4.639, -7.147], [-2.045, 0.891, -7.589], [1.219, 0.669, -8.383], [0.616, -2.74, -5.828], [2.235, -0.556, -3.958], [-1.25, -2.885, -1.738], [-3.634, -1.377, -3.668], [-0.106, 1.635, -0.353], [-1.941, 3.743, -3.258], [-5.291, -0.355, 0.829], [-4.062, 3.963, 1.738], [-3.465, -1.619, 4.908], [-2.701, -3.403, 2.176], [1.581, -4.505, 1.635], [6.042, -4.049, 2.54], [7.256, -0.477, 5.349], [4.394, 2.425, 6.907], [-0.237, 1.996, 5.97]],
 "relaxed_positions": [[0.443, 3.476, -5.789], [-0.082, 1.027, -6.817], [0.33, -0.962, -4.801], [-1.711, -1.198, -2.767], [-1.905, 1.011, -0.934], [-3.097, 3.146, -2.06], [-3.531, 0.397, 1.36], [-3.86, 2.616, 2.825], [-2.449, -1.641, 3.097], [0.302, -1.315, 3.747], [2.101, -3.002, 2.817], [4.659, -2.689, 3.349], [5.451, -0.671, 4.831], [3.67, 1.015, 5.783], [1.117, 0.695, 5.251], [0.393, 4.689, -7.134], [-2.026, 0.954, -7.515], [1.196, 0.675, -8.398], [0.468, -2.776, -5.778], [2.165, -0.622, -3.918], [-1.299, -2.906, -1.688], [-3.563, -1.465, -3.646], [-0.017, 1.541, -0.27], [-1.94, 3.797, -3.315], [-5.376, -0.254, 0.67], [-4.066, 3.96, 1.614], [-3.593, -1.602, 4.813], [-2.735, -3.488, 2.23], [1.496, -4.586, 1.671], [6.022, -4.019, 2.612], [7.434, -0.417, 5.248], [4.273, 2.583, 6.945], [-0.261, 2.02, 5.97]],
 "forces": [[0.0016, -0.0073, -0.0102], [-0.0086, 0.0431, -0.0283], [-0.0488, -0.0401, -0.0183], [-0.0001, 0.024, 0.0285], [0.0219, -0.0069, 0.0007], [-0.0373, -0.0186, 0.0192], [-0.0012, 0.0823, -0.0001], [0.0041, -0.0573, 0.0108], [0.0527, -0.0445, 0.0807], [-0.0598, -0.1093, -0.0849], [0.0231, 0.0659, 0.0511], [0.0162, -0.0217, -0.0351], [-0.0606, 0.0464, 0.0381], [-0.0514, -0.1687, -0.1181], [0.0557, 0.1104, 0.0681], [-0.0015, -0.0038, 0.0045], [0.0173, -0.0074, 0.0124], [0.0, 0.0008, 0.0022], [0.0025, 0.0073, 0.0093], [0.0228, 0.0065, 0.0165], [-0.0061, 0.0, -0.0026], [0.0122, -0.0078, -0.0087], [0.0045, -0.0106, 0.005], [0.0227, 0.0168, -0.031], [-0.0364, -0.0015, -0.0145], [-0.0066, 0.03, -0.0291], [0.0036, 0.0061, -0.0319], [0.0027, -0.0014, -0.0005], [-0.0224, -0.0379, -0.0312], [-0.0156, 0.0097, 0.0147], [0.0541, 0.0004, 0.0047], [0.0424, 0.1026, 0.0771], [-0.0037, -0.0074, 0.0009]],
 "work": [[0.0002], [0.0027], [0.0045], [0.0022], [0.0009], [0.0014], [0.0033], [0.0013], [0.008], [0.0123], [0.0028], [0.001], [0.0017], [0.0162], [0.0044], [0.0], [0.0004], [0.0], [-0.0001], [-0.0007], [0.0001], [0.0007], [0.0009], [0.0013], [0.0026], [0.0018], [0.0013], [0.0], [0.0019], [0.0008], [0.0046], [0.007], [0.0]]}

Sum of the work: 0.0855 hartree. Energy above the relaxed shape: 0.0829 hartree